**Computed proton affinities of NCc1ccncc1S (isolated molecules, 298.15 K, ±0.5 kcal/mol)**

ion formed: atom, proton affinity (kcal/mol)
NCc1cc[nH+]cc1S: N, 226.7
[NH3+]Cc1ccncc1S: N, 216.9